# Computed bond dissociation enthalpy by substituent (gas phase, 298.15 K, ±0.6 kcal/mol)

substituent: molecule; product; bond dissociation enthalpy (kcal/mol)
trifluoromethyl: FC(F)(F)c1ccc(-c2ccccc2)nn1; FC(F)(F)c1[c]cc(-c2ccccc2)nn1 + [H]; 112.7
acetamido: CC(=O)Nc1ccc(-c2ccccc2)nn1; CC(=O)Nc1[c]cc(-c2ccccc2)nn1 + [H]; 112.7
cyclopropyl: c1ccc(-c2ccc(C3CC3)nn2)cc1; [c]1cc(-c2ccccc2)nnc1C1CC1 + [H]; 109.7
mercapto: Sc1ccc(-c2ccccc2)nn1; Sc1[c]cc(-c2ccccc2)nn1 + [H]; 111.4
ethyl: CCc1ccc(-c2ccccc2)nn1; CCc1[c]cc(-c2ccccc2)nn1 + [H]; 110.6
tert-butyl: CC(C)(C)c1ccc(-c2ccccc2)nn1; CC(C)(C)c1[c]cc(-c2ccccc2)nn1 + [H]; 109.8
ethynyl: C#Cc1ccc(-c2ccccc2)nn1; C#Cc1[c]cc(-c2ccccc2)nn1 + [H]; 111.9
hydroxy: Oc1ccc(-c2ccccc2)nn1; Oc1[c]cc(-c2ccccc2)nn1 + [H]; 112.9